# Conformers (computed, gas phase, atoms numbered as in the SMILES, hydrogens last, machine-learned potential, ±0.4 kJ/mol)

## CC(=O)Oc1csc(C(C)=O)n1

conformer,shape,ΔE (kJ/mol)
1,C1-C2-O4-C5 -179°; C2-O4-C5-C6 5°; S7-C8-C9-C10 180°,0.0
2,C1-C2-O4-C5 -174°; C2-O4-C5-C6 -108°; S7-C8-C9-C10 179°,2.9
3,C1-C2-O4-C5 9°; C2-O4-C5-C6 -120°; S7-C8-C9-C10 -180°,17.3
4,C1-C2-O4-C5 178°; C2-O4-C5-C6 -5°; S7-C8-C9-C10 -1°,20.9
5,C1-C2-O4-C5 -173°; C2-O4-C5-C6 -103°; S7-C8-C9-C10 2°,25.2

## CC(=O)Oc1csc(C(C)C)n1

conformer,shape,ΔE (kJ/mol)
1,C1-C2-O4-C5 179°; C2-O4-C5-C6 1°; S7-C8-C9-C10 121°,0.0
2,C1-C2-O4-C5 -178°; C2-O4-C5-C6 3°; S7-C8-C9-C10 -60°,2.0
3,C1-C2-O4-C5 -174°; C2-O4-C5-C6 -108°; S7-C8-C9-C10 -128°,3.2
4,C1-C2-O4-C5 -173°; C2-O4-C5-C6 -105°; S7-C8-C9-C10 -80°,4.8

## CC(=O)Oc1csc(C(F)(F)F)n1

conformer,shape,ΔE (kJ/mol)
1,C1-C2-O4-C5 -180°; C2-O4-C5-C6 -3°; S7-C8-C9-F10 -121°,0.0
2,C1-C2-O4-C5 -173°; C2-O4-C5-C6 -104°; S7-C8-C9-F10 123°,4.8
3,C1-C2-O4-C5 9°; C2-O4-C5-C6 -124°; S7-C8-C9-F10 -119°,18.4

## CC(=O)Oc1csc(C(N)=O)n1

conformer,shape,ΔE (kJ/mol)
1,C1-C2-O4-C5 -178°; C2-O4-C5-C6 0°; S7-C8-C9-N10 -180°; C8-C9-N10-H17 178°,0.0
2,C1-C2-O4-C5 -175°; C2-O4-C5-C6 -108°; S7-C8-C9-N10 179°; C8-C9-N10-H17 -178°,3.5
3,C1-C2-O4-C5 7°; C2-O4-C5-C6 -115°; S7-C8-C9-N10 -178°; C8-C9-N10-H17 176°,17.6
4,C1-C2-O4-C5 180°; C2-O4-C5-C6 8°; S7-C8-C9-N10 -26°; C8-C9-N10-H17 -175°,31.2